# Electron affinities of radicals, calculated (gas phase, 298.15 K, ±0.5 kcal/mol)

radical	anion	electron affinity (kcal/mol)
CC(=O)[CH]OCOCC1CO1	CC(=O)[CH-]OCOCC1CO1	41.7
[CH2]C(=O)c1ccc2cc(C=C)oc2c1	C=Cc1cc2ccc(C([CH2-])=O)cc2o1	49.7
[CH2]C(=O)COCOCC1CO1	[CH2-]C(=O)COCOCC1CO1	51.4
N=C(Br)C[O]	N=C(Br)C[O-]	67.4
C#CCCc1cccc(C([NH])=O)c1	C#CCCc1cccc(C([NH-])=O)c1	72.0
[C]#CCCc1cccc(C(N)=O)c1	[C-]#CCCc1cccc(C(N)=O)c1	84.8